Conformers (computed, gas phase, atoms numbered as in the SMILES, hydrogens last, ±0.004 eV)

C=C(Br)/C=C\NC(C)=O

conformer: shape, ΔE (eV)
1: C1-C2-C4-C5 180°; C4-C5-N6-C7 -180°; C5-N6-C7-C8 -178°, 0.000
2: C1-C2-C4-C5 45°; C4-C5-N6-C7 177°; C5-N6-C7-C8 -174°, 0.036
3: C1-C2-C4-C5 -46°; C4-C5-N6-C7 -177°; C5-N6-C7-C8 178°, 0.038
4: C1-C2-C4-C5 180°; C4-C5-N6-C7 180°; C5-N6-C7-C8 0°, 0.106
5: C1-C2-C4-C5 -45°; C4-C5-N6-C7 -177°; C5-N6-C7-C8 -4°, 0.109

C#C[C@@H]1CC[C@@H](/N=C/c2ccc(C)cc2)C[C@@H]1NCS(C)(=O)=O

1: C5-C6-N7-C8 -119°; N7-C8-C9-C10 4°; C16-C17-N18-C19 75°; C17-N18-C19-S20 91°; N18-C19-S20-C21 60°; C2 on C3 axial; N7 on C6 axial; N18 on C17 equatorial, 0.000
2: C5-C6-N7-C8 -133°; N7-C8-C9-C10 178°; C16-C17-N18-C19 91°; C17-N18-C19-S20 -76°; N18-C19-S20-C21 -162°; C2 on C3 axial; N7 on C6 axial; N18 on C17 equatorial, 0.095
3: C5-C6-N7-C8 -123°; N7-C8-C9-C10 179°; C16-C17-N18-C19 136°; C17-N18-C19-S20 -79°; N18-C19-S20-C21 -172°; C2 on C3 equatorial; N7 on C6 equatorial; N18 on C17 axial, 0.097
4: C5-C6-N7-C8 -124°; N7-C8-C9-C10 -2°; C16-C17-N18-C19 140°; C17-N18-C19-S20 -89°; N18-C19-S20-C21 74°; C2 on C3 equatorial; N7 on C6 equatorial; N18 on C17 axial, 0.101
5: C5-C6-N7-C8 -118°; N7-C8-C9-C10 -178°; C16-C17-N18-C19 -63°; C17-N18-C19-S20 166°; N18-C19-S20-C21 -63°; C2 on C3 axial; N7 on C6 axial; N18 on C17 equatorial, 0.101

CC(=O)Oc1ccncc1S

1: C1-C2-O4-C5 176°; C2-O4-C5-C6 115°; C9-C10-S11-H18 -114°, 0.000
2: C1-C2-O4-C5 -177°; C2-O4-C5-C6 -88°; C9-C10-S11-H18 10°, 0.027
3: C1-C2-O4-C5 5°; C2-O4-C5-C6 -98°; C9-C10-S11-H18 -158°, 0.152
4: C1-C2-O4-C5 -1°; C2-O4-C5-C6 -92°; C9-C10-S11-H18 9°, 0.186

COc1c[nH]c2cc([N+](=O)[O-])ccc12

1: C1-O2-C3-C4 1°; C7-C8-N9-O10 0°, 0.000
2: C1-O2-C3-C4 109°; C7-C8-N9-O10 0°, 0.092

CP(C)[C@H]1[C@@H]2[C@@H](C(=O)O)[C@@H]21

1: C1-P2-C4-C5 97°; C5-C6-C7-O8 32°; C6-C7-O9-H20 180°, 0.000
2: C1-P2-C4-C5 95°; C5-C6-C7-O8 -147°; C6-C7-O9-H20 -180°, 0.020
3: C1-P2-C4-C5 -21°; C5-C6-C7-O8 34°; C6-C7-O9-H20 -180°, 0.061
4: C1-P2-C4-C5 96°; C5-C6-C7-O8 -146°; C6-C7-O9-H20 0°, 0.212

C=C(C=O)[C@@H]1NCCCO1

1: C1-C2-C3-O4 174°; C1-C2-C5-N6 -128°; C2 on C5 equatorial; hydrogen bond N6-H···O4 2.17 Å, 0.000
2: C1-C2-C3-O4 -5°; C1-C2-C5-N6 118°; C2 on C5 equatorial, 0.035
3: C1-C2-C3-O4 1°; C1-C2-C5-N6 -116°; C2 on C5 equatorial, 0.127
4: C1-C2-C3-O4 173°; C1-C2-C5-N6 139°; C2 on C5 axial; hydrogen bond N6-H···O4 2.19 Å, 0.155
5: C1-C2-C3-O4 0°; C1-C2-C5-N6 11°; C2 on C5 equatorial, 0.183